Computed enthalpies of isomers (isolated molecules, 298.15 K):

**C13H26ClO3P (±0.3 kcal/mol)**

isomer,ΔH relative to the lowest isomer listed (kcal/mol)
CC(C)(C)[C@H](O)[P@](CCl)[C@H]1CC[C@H](CCO)CO1,0.0
CC(C)(C)[C@H](O)[P@](CCl)[C@@H]1CC[C@@H](CCO)CO1,5.6

**C7H5F3O2 (±0.2 kcal/mol)**

isomer,ΔH relative to the lowest isomer listed (kcal/mol)
C#CCC(=O)/C=C(\O)C(F)(F)F,0.0
C#CCC(=O)/C=C(/O)C(F)(F)F,12.9

**C8H18N4O5 (±0.3 kcal/mol)**

isomer,ΔH relative to the lowest isomer listed (kcal/mol)
CCO[C@]1([C@H](O)CO)N[C@H]([N+](=O)[O-])C[C@@H]1NN,0.0
CCO[C@]1([C@H](O)CO)N[C@@H]([N+](=O)[O-])C[C@@H]1NN,1.0
CCO[C@]1([C@H](O)CO)N[C@@H]([N+](=O)[O-])C[C@H]1NN,1.9
CCO[C@]1([C@H](O)CO)N[C@H]([N+](=O)[O-])C[C@H]1NN,3.0

**C9H13N3O3S2 (±0.7 kcal/mol)**

isomer,ΔH relative to the lowest isomer listed (kcal/mol)
COC(=O)[C@H](CSC)Nc1ncnc(O)c1S,0.0
O=S(=O)(c1nnno1)[C@H]1CCC[C@H]2CSC[C@@H]21,75.9
O=[N+]([O-])[C@H]1CCCSC[C@@H]1COc1ncsn1,80.8